**Computed tautomers (gas phase, 298.15 K, ±1.9 kJ/mol)**

| tautomer A | tautomer B | ΔH (A to B) (kJ/mol) | ΔG (A to B) (kJ/mol) | B at equilibrium (%) |
| --- | --- | --- | --- | --- |
| CC=C1N=CC(C2CC2)=CN1 | CCc1ncc(C2CC2)cn1 | -99 | -97 | >99 |
| CC=c1ncc(=CO)cn1 | CCc1ncc(C=O)cn1 | -108 | -109 | >99 |
| CC=C1N=CC(C=O)=CN1 | CCc1ncc(C=O)cn1 | -76 | -76 | >99 |
| CC=C1N=CC(C=O)C=N1 | CCc1ncc(C=O)cn1 | -124 | -123 | >99 |
| CC=C1N=CC(CN)=CN1 | CCc1ncc(CN)cn1 | -97 | -95 | >99 |